# Bond dissociation enthalpies of Cc1ccc(F)nn1 (computed, isolated molecules, 298.15 K, ±0.02 eV)

| bond | radicals formed | bond dissociation enthalpy (eV) |
| --- | --- | --- |
| C-H | [CH2]c1ccc(F)nn1 + [H] | 3.998 |
| C-C | [CH3] + Fc1cc[c]nn1 | 4.462 |
| C-H | Cc1[c]cc(F)nn1 + [H] | 4.830 |
| C-H | Cc1c[c]c(F)nn1 + [H] | 4.895 |
| C-F | Cc1cc[c]nn1 + [F] | 5.434 |